## Reaction enthalpies from bond strengths (computed, isolated molecules, 298.15 K, bond dissociation enthalpies in kJ/mol, from a machine-learned potential, ±2 kJ/mol)

O=C1CCC(CO)CC1 + methane (C) -> CCC1CCC(=O)CC1 + water (O)
Broken: C-O in O=C1CCC(CO)CC1 395, C-H in methane (C) 438
Formed: C-C in CCC1CCC(=O)CC1 374, O-H in water (O) 496
ΔH = 833 - 870 = -37 kJ/mol

O=C1CCC(Cl)CC1 + ammonia (N) -> NCl + cyclohexanone (O=C1CCCCC1)
Broken: Cl-C in O=C1CCC(Cl)CC1 359, N-H in ammonia (N) 449
Formed: Cl-N in NCl 256, C-H in cyclohexanone (O=C1CCCCC1) 416
ΔH = 808 - 672 = 136 kJ/mol